## Geometry, computed (gas phase, Å, at the energy minimum)

20
C7H10N2O
C 1.72 0.14 -2.09
N 0.56 0.30 0.10
H 3.75 0.14 -1.84
C -0.84 0.37 2.10
C -1.52 -0.35 -0.30
H -1.13 -0.76 -2.46
H 1.39 0.59 0.60
C 0.52 -0.03 -1.21
H -2.48 -0.92 2.59
C -0.66 0.11 0.68
C -2.21 0.13 2.69
C -0.77 -0.44 -1.50
N 2.93 -0.14 -1.32
H 3.01 -1.13 -1.13
O 0.09 0.77 2.79
H -2.56 -0.60 -0.17
H -2.96 0.71 2.15
H 1.78 1.17 -2.43
H -2.21 0.42 3.73
H 1.59 -0.49 -2.97
SMILES: CC(=O)c1ccc(CN)[nH]1